Calculated electron affinities of radicals (gas phase, 298.15 K, machine-learned potential, ±2 kJ/mol):

| radical | anion | electron affinity (kJ/mol) |
| --- | --- | --- |
| CC(=O)[CH]CC(Cl)c1ccc(F)cc1 | CC(=O)[CH-]CC(Cl)c1ccc(F)cc1 | 223 |
| [CH2]C(=O)NC(Cl)CC#N | [CH2-]C(=O)NC(Cl)CC#N | 224 |
| [CH2]C(=O)CCC(Cl)c1ccc(F)cc1 | [CH2-]C(=O)CCC(Cl)c1ccc(F)cc1 | 227 |
| CC(=O)[CH]CC(Cl)c1ccncc1 | CC(=O)[CH-]CC(Cl)c1ccncc1 | 231 |
| [CH2]C(=O)CCC(Cl)c1ccncc1 | [CH2-]C(=O)CCC(Cl)c1ccncc1 | 234 |
| [CH2]C(=O)CCC(Cl)c1ccc(C#N)cc1 | [CH2-]C(=O)CCC(Cl)c1ccc(C#N)cc1 | 244 |
| CC(=O)[CH]CC(Cl)c1ccc(C#N)cc1 | CC(=O)[CH-]CC(Cl)c1ccc(C#N)cc1 | 246 |
| CC(=O)[N]C(Cl)CC#N | CC(=O)[N-]C(Cl)CC#N | 355 |